Computed bond lengths and angles (gas phase, atoms numbered as in the SMILES, hydrogens last)

C[C@@H](c1ccc(F)cc1)[C@@]1(C)CO[C@@H]2CCCC[C@@H]2C1:

bond: length (Å)
- C1-C2: 1.531
- C2-C3: 1.515
- C3:C4: 1.396
- C4:C5: 1.391
- C5:C6: 1.381
- C6-F7: 1.345
- C6:C8: 1.382
- C8:C9: 1.391
- C2-C10: 1.559
- C10-C11: 1.526
- C10-C12: 1.530
- C12-O13: 1.416
- O13-C14: 1.428
- C14-C15: 1.526
- C15-C16: 1.526
- C16-C17: 1.524
- C17-C18: 1.525
- C18-C19: 1.531
- C19-C20: 1.528
- C9:C3: 1.397
- C20-C10: 1.538
- C19-C14: 1.530
- C1-H21: 1.088
- C1-H22: 1.090
- C1-H23: 1.089
- C2-H24: 1.091
- C4-H25: 1.082
- C5-H26: 1.080
- C8-H27: 1.080
- C9-H28: 1.081
- C11-H29: 1.091
- C11-H30: 1.091
- C11-H31: 1.089
- C12-H32: 1.088
- C12-H33: 1.096
- C14-H34: 1.093
- C15-H35: 1.091
- C15-H36: 1.092
- C16-H37: 1.091
- C16-H38: 1.094
- C17-H39: 1.093
- C17-H40: 1.091
- C18-H41: 1.094
- C18-H42: 1.093
- C19-H43: 1.092
- C20-H44: 1.093
- C20-H45: 1.094

angle: value (degrees)
- C1-C2-C3: 111.5
- C1-C2-C10: 113.4
- C3-C2-C10: 112.3
- C2-C3-C4: 120.3
- C2-C3-C9: 122.0
- C4-C3-C9: 117.7
- C3-C4-C5: 121.8
- C4-C5-C6: 118.4
- C5-C6-F7: 119.0
- C5-C6-C8: 122.0
- F7-C6-C8: 119.0
- C6-C8-C9: 118.6
- C8-C9-C3: 121.5
- C2-C10-C11: 112.1

C[C@@H](c1ccc(F)cc1)[C@@]1(C)CO[C@H]2CCCC[C@@H]2C1:

bond: length (Å)
- C1-C2: 1.531
- C2-C3: 1.514
- C3:C4: 1.397
- C4:C5: 1.391
- C5:C6: 1.382
- C6-F7: 1.345
- C6:C8: 1.381
- C8:C9: 1.391
- C2-C10: 1.558
- C10-C11: 1.526
- C10-C12: 1.532
- C12-O13: 1.415
- O13-C14: 1.420
- C14-C15: 1.513
- C15-C16: 1.527
- C16-C17: 1.527
- C17-C18: 1.526
- C18-C19: 1.525
- C19-C20: 1.524
- C9:C3: 1.396
- C20-C10: 1.537
- C19-C14: 1.524
- C1-H21: 1.088
- C1-H22: 1.089
- C1-H23: 1.089
- C2-H24: 1.091
- C4-H25: 1.081
- C5-H26: 1.080
- C8-H27: 1.080
- C9-H28: 1.082
- C11-H29: 1.090
- C11-H30: 1.089
- C11-H31: 1.091
- C12-H32: 1.088
- C12-H33: 1.099
- C14-H34: 1.103
- C15-H35: 1.090
- C15-H36: 1.093
- C16-H37: 1.094
- C16-H38: 1.090
- C17-H39: 1.094
- C17-H40: 1.091
- C18-H41: 1.095
- C18-H42: 1.092
- C19-H43: 1.095
- C20-H44: 1.093
- C20-H45: 1.096

angle: value (degrees)
- C1-C2-C3: 111.2
- C1-C2-C10: 113.5
- C3-C2-C10: 112.7
- C2-C3-C4: 122.0
- C2-C3-C9: 120.2
- C4-C3-C9: 117.7
- C3-C4-C5: 121.5
- C4-C5-C6: 118.6
- C5-C6-F7: 119.0
- C5-C6-C8: 122.0
- F7-C6-C8: 119.0
- C6-C8-C9: 118.3
- C8-C9-C3: 121.8
- C2-C10-C11: 112.5

CCO/C(=N/c1ccccc1)c1nnsn1:

bond: length (Å)
- C1-C2: 1.506
- C2-O3: 1.439
- O3-C4: 1.334
- C4=N5: 1.267
- N5-C6: 1.412
- C6:C7: 1.395
- C7:C8: 1.391
- C8:C9: 1.390
- C9:C10: 1.392
- C10:C11: 1.388
- C4-C12: 1.490
- C12:N13: 1.369
- N13:N14: 1.295
- N14:S15: 1.654
- S15:N16: 1.615
- C11:C6: 1.393
- N16:C12: 1.317
- C1-H17: 1.088
- C1-H18: 1.088
- C1-H19: 1.089
- C2-H20: 1.089
- C2-H21: 1.089
- C7-H22: 1.082
- C8-H23: 1.081
- C9-H24: 1.080
- C10-H25: 1.081
- C11-H26: 1.081

angle: value (degrees)
- C1-C2-O3: 107.0
- C2-O3-C4: 115.6
- O3-C4-N5: 123.2
- O3-C4-C12: 110.9
- N5-C4-C12: 126.0
- C4-N5-C6: 119.5
- N5-C6-C7: 121.4
- N5-C6-C11: 118.8
- C7-C6-C11: 119.7
- C6-C7-C8: 119.9
- C7-C8-C9: 120.4
- C8-C9-C10: 119.5
- C9-C10-C11: 120.4
- C10-C11-C6: 120.0

CCO/C(=N\c1ccccc1)c1nnsn1:

bond: length (Å)
- C1-C2: 1.511
- C2-O3: 1.443
- O3-C4: 1.345
- C4=N5: 1.267
- N5-C6: 1.406
- C6:C7: 1.394
- C7:C8: 1.389
- C8:C9: 1.391
- C9:C10: 1.391
- C10:C11: 1.389
- C4-C12: 1.486
- C12:N13: 1.371
- N13:N14: 1.293
- N14:S15: 1.658
- S15:N16: 1.611
- C11:C6: 1.396
- N16:C12: 1.319
- C1-H17: 1.089
- C1-H18: 1.089
- C1-H19: 1.088
- C2-H20: 1.087
- C2-H21: 1.086
- C7-H22: 1.081
- C8-H23: 1.081
- C9-H24: 1.080
- C10-H25: 1.081
- C11-H26: 1.081

angle: value (degrees)
- C1-C2-O3: 111.2
- C2-O3-C4: 119.8
- O3-C4-N5: 131.5
- O3-C4-C12: 110.4
- N5-C4-C12: 118.1
- C4-N5-C6: 123.1
- N5-C6-C7: 119.2
- N5-C6-C11: 120.9
- C7-C6-C11: 119.7
- C6-C7-C8: 120.0
- C7-C8-C9: 120.4
- C8-C9-C10: 119.5
- C9-C10-C11: 120.4
- C10-C11-C6: 119.9

C[C@@H]1OCC[C@@H]1Oc1nnc2ccccc2n1:

bond: length (Å)
- C1-C2: 1.509
- C2-O3: 1.429
- O3-C4: 1.428
- C4-C5: 1.523
- C5-C6: 1.519
- C6-O7: 1.437
- O7-C8: 1.329
- C8:N9: 1.378
- N9:N10: 1.288
- N10:C11: 1.368
- C11:C12: 1.411
- C12:C13: 1.370
- C13:C14: 1.415
- C14:C15: 1.373
- C15:C16: 1.411
- C16:N17: 1.361
- C6-C2: 1.522
- N17:C8: 1.304
- C16:C11: 1.405
- C1-H18: 1.088
- C1-H19: 1.086
- C1-H20: 1.090
- C2-H21: 1.097
- C4-H22: 1.092
- C4-H23: 1.089
- C5-H24: 1.090
- C5-H25: 1.087
- C6-H26: 1.087
- C12-H27: 1.080
- C13-H28: 1.080
- C14-H29: 1.081
- C15-H30: 1.080

angle: value (degrees)
- C1-C2-O3: 109.9
- C1-C2-C6: 116.2
- O3-C2-C6: 105.8
- C2-O3-C4: 110.1
- O3-C4-C5: 105.9
- C4-C5-C6: 101.4
- C5-C6-O7: 110.3
- C5-C6-C2: 101.8
- O7-C6-C2: 107.8
- C6-O7-C8: 117.2
- O7-C8-N9: 110.9
- O7-C8-N17: 121.5
- N9-C8-N17: 127.6
- C8-N9-N10: 118.0

C[C@@H]1OCC[C@H]1Oc1nnc2ccccc2n1:

bond: length (Å)
- C1-C2: 1.511
- C2-O3: 1.430
- O3-C4: 1.421
- C4-C5: 1.519
- C5-C6: 1.517
- C6-O7: 1.440
- O7-C8: 1.329
- C8:N9: 1.378
- N9:N10: 1.288
- N10:C11: 1.368
- C11:C12: 1.411
- C12:C13: 1.371
- C13:C14: 1.415
- C14:C15: 1.373
- C15:C16: 1.411
- C16:N17: 1.360
- C6-C2: 1.540
- N17:C8: 1.304
- C16:C11: 1.405
- C1-H18: 1.089
- C1-H19: 1.090
- C1-H20: 1.088
- C2-H21: 1.093
- C4-H22: 1.094
- C4-H23: 1.087
- C5-H24: 1.087
- C5-H25: 1.089
- C6-H26: 1.087
- C12-H27: 1.081
- C13-H28: 1.080
- C14-H29: 1.081
- C15-H30: 1.080

angle: value (degrees)
- C1-C2-O3: 108.6
- C1-C2-C6: 113.6
- O3-C2-C6: 106.2
- C2-O3-C4: 108.7
- O3-C4-C5: 103.8
- C4-C5-C6: 101.3
- C5-C6-O7: 106.1
- C5-C6-C2: 103.6
- O7-C6-C2: 111.3
- C6-O7-C8: 116.6
- O7-C8-N9: 111.2
- O7-C8-N17: 121.2
- N9-C8-N17: 127.6
- C8-N9-N10: 117.9